Calculated tautomeric equilibria (gas phase, 298.15 K, machine-learned potential, ±0.02 eV)

tautomer A	tautomer B	ΔH (A to B) (eV)	ΔG (A to B) (eV)
CC(=O)N1CCOC(S(C)(=O)=O)C1	C=C(O)N1CCOC(S(C)(=O)=O)C1	1.007	1.027
CC(=O)N1CCOC(S)C1	C=C(O)N1CCOC(S)C1	1.000	1.014
CC(=O)NC1CN(C(=O)O)CCO1	C=C(O)NC1CN(C(=O)O)CCO1	1.054	1.110
CC(=O)NC1CN(C(=O)O)CCO1	CC(O)=NC1CN(C(=O)O)CCO1	0.411	0.463
CC(=O)NC1CN(C(C)=O)CCO1	CC(=O)N1CCOC(N=C(C)O)C1	0.441	0.483
CC(=O)NC1CN(C(C)=O)CCO1	C=C(O)NC1CN(C(C)=O)CCO1	1.105	1.138
CC(=O)NC1CN(C(C)=O)CCO1	C=C(O)NC1CN(C(=C)O)CCO1	2.101	2.161
CC(=O)NC1CN(C(C)=O)CCO1	C=C(O)N1CCOC(N=C(C)O)C1	1.484	1.543